## Reaction thermochemistry (computed, isolated molecules, 298.15 K, ±0.03 eV)

{"reaction": "Cc1ccc([N+](=O)[O-])c(C(=O)O)c1 + 3 [H][H] ⇌ Cc1ccc(N)c(C(=O)O)c1 + 2 O", "heat_of_reaction_ev": -5.190}
{"reaction": "Cc1ccc([N+](=O)[O-])c(C(=O)O)c1 + O[N+](=O)[O-] ⇌ Cc1ccc([N+](=O)[O-])c(C(=O)O)c1[N+](=O)[O-] + O", "heat_of_reaction_ev": -0.978}
{"reaction": "Cc1ccc([N+](=O)[O-])c(C(=O)O)c1 + ClCl ⇌ Cc1cc(C(=O)O)c([N+](=O)[O-])cc1Cl + Cl", "heat_of_reaction_ev": -1.240}
{"reaction": "Cc1ccc([N+](=O)[O-])c(C(=O)O)c1 + C ⇌ Cc1ccc([N+](=O)[O-])c(C)c1 + O=CO", "heat_of_reaction_ev": 0.171}
{"reaction": "O=S(=O)(NCC1CC1)c1ccccc1 + ClCl ⇌ O=S(=O)(NCC1CC1)c1cccc(Cl)c1 + Cl", "heat_of_reaction_ev": -1.238}
{"reaction": "O=S(=O)(NCC1CC1)c1ccccc1 + ClCl ⇌ O=S(=O)(NCC1(Cl)CC1)c1ccccc1 + Cl", "heat_of_reaction_ev": -1.291}
{"reaction": "O=S(=O)(NCC1CC1)c1ccccc1 + [H][H] ⇌ CCCCNS(=O)(=O)c1ccccc1", "heat_of_reaction_ev": -1.543}
{"reaction": "O=S(=O)(NCC1CC1)c1ccccc1 + ClCl ⇌ O=S(=O)(NCC1CC1)c1ccc(Cl)cc1 + Cl", "heat_of_reaction_ev": -1.253}
{"reaction": "c1cc(COC2CCCCC2)ncn1 + O[N+](=O)[O-] ⇌ O=[N+]([O-])c1nccc(COC2CCCCC2)n1 + O", "heat_of_reaction_ev": -1.113}
{"reaction": "c1cc(COC2CCCCC2)ncn1 + ClCl ⇌ ClC1(OCc2ccncn2)CCCCC1 + Cl", "heat_of_reaction_ev": -1.531}
{"reaction": "c1cc(COC2CCCCC2)ncn1 + ClCl ⇌ ClC1CCC(OCc2ccncn2)CC1 + Cl", "heat_of_reaction_ev": -1.375}
{"reaction": "N#Cc1cc(N)n[nH]1 + O ⇌ NC(=O)c1cc(N)n[nH]1", "heat_of_reaction_ev": -0.943}
{"reaction": "N#Cc1cc(N)n[nH]1 + C ⇌ C#N + Cc1cc(N)n[nH]1", "heat_of_reaction_ev": 0.250}
{"reaction": "N#Cc1cc(N)n[nH]1 + O[N+](=O)[O-] ⇌ N#Cc1[nH]nc(N)c1[N+](=O)[O-] + O", "heat_of_reaction_ev": -1.154}
{"reaction": "N#Cc1cc(N)n[nH]1 + ClCl ⇌ N#Cc1[nH]nc(N)c1Cl + Cl", "heat_of_reaction_ev": -1.102}
{"reaction": "CCCC(C)CCc1ccccc1 + C ⇌ CCCC(C)CC + Cc1ccccc1", "heat_of_reaction_ev": 0.145}
{"reaction": "CCCC(C)CCc1ccccc1 + O[N+](=O)[O-] ⇌ CCCC(C)CCc1ccc([N+](=O)[O-])cc1 + O", "heat_of_reaction_ev": -1.355}
{"reaction": "CCCC(C)CCc1ccccc1 + ClCl ⇌ CCCC(C)CCc1ccc(Cl)cc1 + Cl", "heat_of_reaction_ev": -1.282}
{"reaction": "CCCC(C)CCc1ccccc1 + ClCl ⇌ CCCC(C)C(Cl)Cc1ccccc1 + Cl", "heat_of_reaction_ev": -1.353}
{"reaction": "CC(=O)ON1CC(Cl)CC1=O ⇌ CC(=O)ON1C=CCC1=O + Cl", "heat_of_reaction_ev": 0.622}
{"reaction": "CC(=O)ON1CC(Cl)CC1=O + C ⇌ CC + O=CON1CC(Cl)CC1=O", "heat_of_reaction_ev": 0.542}
{"reaction": "CC(=O)ON1CC(Cl)CC1=O + O ⇌ CC(=O)ON1CC(O)CC1=O + Cl", "heat_of_reaction_ev": 0.116}
{"reaction": "CC(=O)ON1CC(Cl)CC1=O + ClCl ⇌ CC(=O)ON1C(=O)CC(Cl)C1Cl + Cl", "heat_of_reaction_ev": -1.241}
{"reaction": "CC(=O)NC(O)(O)C[Si](C)(C)C + ClCl ⇌ CC(=O)NC(O)(O)C(Cl)[Si](C)(C)C + Cl", "heat_of_reaction_ev": -1.173}
{"reaction": "CC(=O)NC(O)(O)C[Si](C)(C)C ⇌ CC(=O)NC(O)=C[Si](C)(C)C + O", "heat_of_reaction_ev": 0.572}
{"reaction": "CC(=O)NC(O)(O)C[Si](C)(C)C + C ⇌ CC(=O)NC(O)O + CC[Si](C)(C)C", "heat_of_reaction_ev": 0.486}
{"reaction": "CC(=O)NC(O)(O)C[Si](C)(C)C + ClCl ⇌ C[Si](C)(C)CC(O)(O)NC(=O)CCl + Cl", "heat_of_reaction_ev": -1.089}